## Conformers of COCC(=O)CC(=O)C1CC1, computed (gas phase, atoms numbered as in the SMILES, hydrogens last, machine-learned potential, ±0.4 kJ/mol)

conformer  shape                                                                                          energy above the lowest (kJ/mol)
1          C1-O2-C3-C4 -167°; O2-C3-C4-O5 -161°; C3-C4-C6-C7 59°; C4-C6-C7-O8 13°; C6-C7-C9-C10 -150°     0.00
2          C1-O2-C3-C4 -73°; O2-C3-C4-O5 -4°; C3-C4-C6-C7 -91°; C4-C6-C7-O8 102°; C6-C7-C9-C10 -145°      5.85
3          C1-O2-C3-C4 -173°; O2-C3-C4-O5 -175°; C3-C4-C6-C7 58°; C4-C6-C7-O8 -145°; C6-C7-C9-C10 158°    7.05
4          C1-O2-C3-C4 -76°; O2-C3-C4-O5 6°; C3-C4-C6-C7 89°; C4-C6-C7-O8 -110°; C6-C7-C9-C10 -147°       7.07
5          C1-O2-C3-C4 -178°; O2-C3-C4-O5 -163°; C3-C4-C6-C7 176°; C4-C6-C7-O8 -111°; C6-C7-C9-C10 -147°  7.10